Conformers of COc1ccc(/C=C\[C@@H](O)C(N)=O)cc1, calculated (isolated molecules, atoms numbered as in the SMILES, hydrogens last, ±0.1 kcal/mol)

| conformer | shape | energy above the lowest (kcal/mol) |
| --- | --- | --- |
| 1 | C1-O2-C3-C4 -180°; C5-C6-C7-C8 -142°; C7-C8-C9-O10 131°; C8-C9-O10-H24 -50°; C8-C9-C11-N12 -104° | 0.00 |
| 2 | C1-O2-C3-C4 179°; C5-C6-C7-C8 124°; C7-C8-C9-O10 148°; C8-C9-O10-H24 119°; C8-C9-C11-N12 64°; hydrogen bond O10-H···O13 1.95 Å | 0.42 |
| 3 | C1-O2-C3-C4 0°; C5-C6-C7-C8 127°; C7-C8-C9-O10 148°; C8-C9-O10-H24 120°; C8-C9-C11-N12 64°; hydrogen bond O10-H···O13 1.96 Å | 0.54 |